Reaction enthalpies from bond strengths, calculated (gas phase, 298.15 K, bond dissociation enthalpies in kJ/mol, machine-learned potential, ±2 kJ/mol)

CC#CCCN + hydrogen fluoride (F) -> NCCC#CF + methane (C)
Broken: C-C in CC#CCCN 522.9, F-H in hydrogen fluoride (F) 570.3
Formed: C-F in NCCC#CF 536.3, C-H in methane (C) 438.0
ΔH = 1093.2 - 974.3 = 118.9 kJ/mol

CC#CCCS(C)=O + chloromethane (CCl) -> dimethyl sulfoxide (CS(C)=O) + CC#CCCCl
Broken: S-C in CC#CCCS(C)=O 229.2, C-Cl in chloromethane (CCl) 349.7
Formed: S-C in dimethyl sulfoxide (CS(C)=O) 227.0, C-Cl in CC#CCCCl 357.9
ΔH = 578.9 - 584.9 = -6.0 kJ/mol

CC(=O)CCBr + water (O) -> acetic acid (CC(=O)O) + bromoethane (CCBr)
Broken: C-C in CC(=O)CCBr 339.8, O-H in water (O) 496.4
Formed: C-O in acetic acid (CC(=O)O) 457.5, C-H in bromoethane (CCBr) 416.6
ΔH = 836.2 - 874.1 = -37.9 kJ/mol

CC(=O)CCC=O + chloromethane (CCl) -> methane (C) + CC(=O)CC(Cl)C=O
Broken: H-C in CC(=O)CCC=O 386.2, C-Cl in chloromethane (CCl) 349.7
Formed: H-C in methane (C) 438.0, C-Cl in CC(=O)CC(Cl)C=O 310.9
ΔH = 735.9 - 748.9 = -13.0 kJ/mol

CC(=O)CCCBr + hydrogen bromide (Br) -> CC(=O)Br + CCCBr
Broken: C-C in CC(=O)CCCBr 355.6, Br-H in hydrogen bromide (Br) 364.7
Formed: C-Br in CC(=O)Br 290.0, C-H in CCCBr 425.9
ΔH = 720.3 - 715.9 = 4.4 kJ/mol

CC(=O)CCCC#N + bromine (BrBr) -> CC(=O)CCBr + N#CCBr
Broken: C-C in CC(=O)CCCC#N 354.1, Br-Br in bromine (BrBr) 192.5
Formed: C-Br in CC(=O)CCBr 295.9, C-Br in N#CCBr 242.7
ΔH = 546.6 - 538.6 = 8.0 kJ/mol